Proton affinities, calculated (gas phase, 298.15 K, machine-learned potential, ±0.02 eV)

**CC1(C(N)=O)CCSC1**

ion formed: atom | proton affinity (eV)
- CC1(C(N)=[OH+])CCSC1: O | 9.411
- CC1(C(N)=O)CC[SH+]C1: S | 9.061

**CC1(C(N)=O)CNC(F)(Cl)C1**

- CC1(C(N)=O)C[NH2+]C(F)(Cl)C1: N | 9.460
- CC1(C(N)=[OH+])CNC(F)(Cl)C1: O | 9.377

**CC1(C(O)S)CC(N)(C(F)(F)F)C1(F)F**

- CC1(C(O)S)CC([NH3+])(C(F)(F)F)C1(F)F: N | 9.288
- CC1(C(O)[SH2+])CC(N)(C(F)(F)F)C1(F)F: S | 8.574

**CC1(C)CCOC1CO**

- CC1(C)CC[OH+]C1CO: O | 8.987